**Reaction energies, computed (gas phase, 298.15 K, from a machine-learned potential, ±0.6 kcal/mol)**

reaction,type,reaction enthalpy (kcal/mol)
C#CCS(=O)(=O)NCCO + methane (C) = C#CCS(=O)(=O)NCC + methanol (CO),exchange of groups with methane,6.6
C#CCS(=O)(=O)NCCO + methane (C) = propyne (C#CC) + CS(=O)(=O)NCCO,exchange of groups with methane,-0.6
C#CCS(=O)(=O)NCCO = C#CCS(=O)(=O)NC=C + water (O),loss of water,7.3
C#CCS(=O)(=O)NCCO = C#CCS(=O)(=O)NCC=O + hydrogen ([H][H]),loss of hydrogen from the alcohol,18.8